Conformers of C=Cc1nc(NC(=O)C2CCOCC2)c2nn[nH]c2c1CBr, computed (gas phase, atoms numbered as in the SMILES, hydrogens last, from a machine-learned potential, ±0.1 kcal/mol)

| conformer | shape | ΔE (kcal/mol) |
| --- | --- | --- |
| 1 | C1-C2-C3-N4 14°; N4-C5-N6-C7 -2°; C5-N6-C7-O8 -174°; N6-C7-C9-C10 -164°; C19-C20-C21-Br22 67°; C7 on C9 equatorial | 0.00 |
| 2 | C1-C2-C3-N4 2°; N4-C5-N6-C7 0°; C5-N6-C7-O8 -173°; N6-C7-C9-C10 75°; C19-C20-C21-Br22 -65°; C7 on C9 equatorial | 0.12 |
| 3 | C1-C2-C3-N4 138°; N4-C5-N6-C7 -1°; C5-N6-C7-O8 175°; N6-C7-C9-C10 -74°; C19-C20-C21-Br22 -74°; C7 on C9 equatorial | 0.89 |
| 4 | C1-C2-C3-N4 134°; N4-C5-N6-C7 -5°; C5-N6-C7-O8 -175°; N6-C7-C9-C10 -162°; C19-C20-C21-Br22 52°; C7 on C9 equatorial | 1.76 |
| 5 | C1-C2-C3-N4 2°; N4-C5-N6-C7 -2°; C5-N6-C7-O8 3°; N6-C7-C9-C10 -155°; C19-C20-C21-Br22 64°; C7 on C9 equatorial | 2.84 |